One bond to hydrogen stretched or pressed, calculated positions (Å) and forces (eV/Å, ±0.009). Atoms in the order of the SMILES, hydrogens last

molecule,bond,relaxed length (Å),length (Å),"force on H, away from its neighbour (eV/Å)",energy above the relaxed shape (eV)
CC(=O)Cc1ccc([C@H]2CO2)s1,C1–H13,1.08,1.30,-4.10,0.54

CC(=O)Cc1ccc([C@H]2CO2)s1

Positions:
C1 -2.33 0.75 -2.22
C2 -2.24 -0.74 -2.07
O3 -3.22 -1.46 -2.09
C4 -0.85 -1.34 -1.90
C5 -0.06 -0.69 -0.81
C6 1.03 0.13 -0.93
C7 1.50 0.62 0.32
C8 0.75 0.17 1.37
C9 0.96 0.44 2.81
C10 2.23 0.11 3.47
O11 1.91 1.46 3.11
S12 -0.52 -0.85 0.84
H13 -3.55 1.09 -2.51
H14 -2.03 1.23 -1.28
H15 -1.64 1.10 -2.99
H16 -0.31 -1.20 -2.84
H17 -0.97 -2.41 -1.73
H18 1.48 0.37 -1.88
H19 2.34 1.28 0.45
H20 0.07 0.46 3.42
H21 2.25 -0.09 4.53
H22 3.01 -0.35 2.87

Forces:
C1 -3.31 0.96 -0.80
C2 -0.30 0.00 -0.05
O3 0.06 -0.04 0.01
C4 0.03 0.03 -0.01
C5 -0.01 -0.02 0.01
C6 0.03 0.02 -0.04
C7 -0.01 0.00 0.04
C8 0.02 0.01 -0.02
C9 -0.03 -0.01 0.03
C10 0.02 -0.01 -0.04
O11 0.00 0.01 0.00
S12 -0.01 -0.01 0.00
H13 3.85 -1.07 0.92
H14 -0.17 0.05 -0.02
H15 -0.15 0.05 -0.06
H16 0.00 0.00 0.01
H17 -0.02 0.02 -0.01
H18 -0.01 -0.01 0.02
H19 0.00 0.01 0.00
H20 0.01 0.01 -0.01
H21 0.00 0.00 0.03
H22 -0.01 0.00 0.00